Vibrations (calculated, gas phase, harmonic):

O=C(O)CC[C@@H](O)c1ccco1, C8H10O4

Harmonic vibrations (cm^-1): 35, 39, 58, 105, 169, 195, 249, 254, 355, 436, 467, 488, 524, 582, 610, 623, 652, 667, 744, 780, 811, 834, 881, 898, 904, 948, 953, 1016, 1029, 1071, 1101, 1149, 1167, 1186, 1214, 1237, 1246, 1259, 1312, 1324, 1358, 1398, 1414, 1435, 1461, 1464, 1485, 1556, 1650, 1795, 2998, 3053, 3058, 3101, 3108, 3261, 3281, 3293, 3755, 3770
Zero-point energy: 462 kJ/mol
Entropy at 298.15 K (vibrations below 60 cm^-1 counted as 60): 440.6 J/(mol K)
Rotational constants (GHz): 1.949, 0.519, 0.498

CC(=O)O/C=C(\C(C)C)C1CC1, C10H16O2

Harmonic vibrations (cm^-1): 12, 29, 58, 72, 90, 100, 165, 179, 235, 249, 260, 272, 306, 366, 400, 413, 535, 553, 600, 635, 653, 737, 796, 835, 866, 882, 931, 935, 938, 953, 974, 1009, 1049, 1054, 1071, 1085, 1101, 1137, 1138, 1159, 1199, 1204, 1220, 1266, 1270, 1331, 1358, 1387, 1399, 1410, 1419, 1428, 1471, 1480, 1487, 1494, 1499, 1509, 1516, 1517, 1724, 1811, 3032, 3035, 3066, 3074, 3106, 3111, 3115, 3118, 3141, 3143, 3149, 3157, 3184, 3232, 3245, 3251
Zero-point energy: 636 kJ/mol
Entropy at 298.15 K (vibrations below 60 cm^-1 counted as 60): 494.0 J/(mol K)
Rotational constants (GHz): 1.273, 0.561, 0.436

C#CCCC(=N)OC[N+](=O)[O-], C6H8N2O3

Harmonic vibrations (cm^-1): 36, 49, 55, 70, 108, 135, 215, 320, 334, 351, 394, 450, 524, 571, 642, 648, 658, 702, 735, 779, 864, 873, 915, 970, 1033, 1045, 1072, 1118, 1170, 1200, 1286, 1306, 1314, 1362, 1384, 1397, 1421, 1476, 1482, 1495, 1638, 1736, 2179, 3061, 3073, 3105, 3124, 3132, 3202, 3464, 3542
Zero-point energy: 378 kJ/mol
Entropy at 298.15 K (vibrations below 60 cm^-1 counted as 60): 447.6 J/(mol K)
Rotational constants (GHz): 2.491, 0.536, 0.487

CC(C)C1NCCCN1, C7H16N2

Harmonic vibrations (cm^-1): 58, 121, 183, 212, 226, 248, 314, 334, 417, 422, 463, 471, 528, 594, 765, 783, 860, 878, 890, 936, 947, 959, 962, 977, 1042, 1059, 1123, 1128, 1155, 1166, 1204, 1210, 1228, 1255, 1285, 1348, 1350, 1361, 1372, 1388, 1392, 1404, 1405, 1423, 1472, 1479, 1491, 1494, 1497, 1500, 1504, 1508, 1521, 2977, 3005, 3016, 3025, 3027, 3032, 3036, 3072, 3087, 3090, 3098, 3104, 3142, 3143, 3474, 3477
Zero-point energy: 611 kJ/mol
Entropy at 298.15 K (vibrations below 60 cm^-1 counted as 60): 394.6 J/(mol K)
Rotational constants (GHz): 2.987, 1.127, 0.876

C=C/C(=N\c1ccccc1)c1ccccc1, C15H13N

Harmonic vibrations (cm^-1): 34, 50, 62, 71, 130, 158, 187, 240, 265, 313, 409, 414, 420, 461, 484, 506, 529, 606, 624, 626, 657, 708, 709, 723, 758, 793, 810, 838, 850, 865, 923, 944, 966, 982, 994, 995, 1000, 1009, 1016, 1018, 1026, 1046, 1050, 1095, 1101, 1131, 1170, 1174, 1188, 1198, 1241, 1309, 1322, 1328, 1341, 1350, 1355, 1449, 1479, 1483, 1521, 1532, 1620, 1625, 1637, 1644, 1651, 1675, 3152, 3178, 3179, 3182, 3185, 3190, 3194, 3199, 3201, 3206, 3209, 3211, 3246
Zero-point energy: 619 kJ/mol
Entropy at 298.15 K (vibrations below 60 cm^-1 counted as 60): 482.7 J/(mol K)
Rotational constants (GHz): 1.409, 0.268, 0.248

CC(C)c1ccc(Cc2ccccc2)nc1, C15H17N

Harmonic vibrations (cm^-1): 7, 27, 42, 54, 85, 164, 196, 234, 237, 256, 277, 326, 338, 384, 410, 419, 450, 485, 553, 564, 607, 629, 654, 709, 713, 746, 774, 835, 850, 856, 861, 914, 930, 932, 941, 956, 974, 988, 993, 1005, 1019, 1044, 1050, 1080, 1099, 1141, 1149, 1171, 1178, 1197, 1199, 1225, 1234, 1262, 1282, 1300, 1333, 1348, 1351, 1361, 1364, 1403, 1421, 1435, 1478, 1488, 1493, 1498, 1509, 1512, 1526, 1534, 1612, 1633, 1646, 1656, 3030, 3032, 3035, 3044, 3093, 3104, 3109, 3117, 3119, 3148, 3170, 3171, 3172, 3186, 3195, 3200, 3207
Zero-point energy: 740 kJ/mol
Entropy at 298.15 K (vibrations below 60 cm^-1 counted as 60): 506.0 J/(mol K)
Rotational constants (GHz): 1.302, 0.232, 0.222